Geometry (computed, isolated molecules, Å, at the energy minimum)

COC[C@H](C1CC1)n1cnnc1CC(=O)c1cnno1, C12H15N5O3:

Rotational constants (GHz): 0.609, 0.231, 0.200

35
COC[C@H](C1CC1)n1cnnc1CC(=O)c1cnno1 C12H15N5O3
H 1.407 1.536 2.398
H 1.709 1.621 -0.064
O 3.666 0.312 -2.326
H 1.120 -1.068 -3.783
H -0.887 -0.184 2.982
C -0.373 0.079 0.920
C 0.757 2.202 1.848
H -1.350 -1.550 1.940
N 3.736 0.727 -3.677
H -4.458 0.068 2.546
H -3.610 -1.491 2.636
N -0.802 -0.399 -0.397
H 0.787 3.190 -0.148
C 2.262 -1.068 -0.922
N 2.776 0.215 -4.307
C -0.271 1.580 0.948
C -3.504 -0.409 2.749
N -0.880 -1.499 -2.300
H 1.207 -2.800 -1.634
C -1.907 -0.026 -1.104
H -1.214 2.099 0.862
C -1.296 -0.456 2.002
H 0.619 -0.339 1.095
C -0.201 -1.328 -1.194
H 0.494 3.112 2.364
N -1.977 -0.665 -2.241
H -3.200 -0.188 3.776
H 1.072 -2.478 0.105
H -2.620 0.690 -0.740
C 0.934 2.247 0.355
C 2.593 -0.480 -2.238
O -2.572 0.106 1.823
O 2.890 -0.777 0.071
C 2.012 -0.558 -3.464
C 1.082 -2.021 -0.883

COC[C@H](C=O)c1cccc(CN)c1, C11H15NO2:

Rotational constants (GHz): 1.350, 0.321, 0.292

29
COC[C@H](C=O)c1cccc(CN)c1 C11H15NO2
H -0.006 -3.827 0.730
H 2.055 3.617 -2.569
C -1.041 -1.959 0.844
C 1.443 -0.781 0.336
C 0.426 1.529 0.353
H -3.458 -4.237 0.629
H -2.653 -3.564 -0.613
O 2.638 2.262 0.959
C 0.093 -2.753 0.671
N -2.586 -3.796 0.369
H -3.156 -1.826 1.022
H 0.418 3.384 -3.226
H 0.017 1.436 -1.758
C 1.326 -2.165 0.420
H -1.794 0.048 0.868
C 1.505 2.022 1.295
C -0.915 -0.576 0.748
H -2.396 -2.873 2.210
H 1.735 1.643 -1.348
H 0.839 4.903 -2.404
C 0.995 3.829 -2.409
C -2.377 -2.584 1.157
H -0.520 1.979 0.661
H 2.408 -0.327 0.151
O 0.567 3.336 -1.160
C 0.317 0.025 0.495
H 2.202 -2.785 0.294
C 0.715 1.938 -1.078
H 1.203 2.105 2.354

COC[C@H](CC(F)(F)[Si](C)(C)C)c1nnno1, C9H17F2N3O2Si:

Rotational constants (GHz): 0.668, 0.248, 0.213

34
COC[C@H](CC(F)(F)[Si](C)(C)C)c1nnno1 C9H17F2N3O2Si
C -3.415 3.419 1.477
H 3.978 -2.674 -1.713
H -0.336 -2.670 -1.783
H 2.394 0.315 -3.052
C -1.845 1.955 0.571
Si 1.827 -1.496 -1.469
N -1.057 -0.516 4.122
C -0.990 0.251 2.104
H 0.174 1.781 1.252
C -0.631 1.115 0.943
F 2.080 0.802 -0.058
N -1.818 -1.190 3.398
H 0.767 -0.296 -3.368
C -0.192 0.269 -0.255
C 1.212 -0.275 -0.119
H 4.204 -1.102 -0.939
C 1.782 -0.586 -3.094
N -1.818 -0.747 2.094
H -4.247 2.749 1.242
H 3.562 -2.458 -0.011
H -3.286 4.128 0.654
C 3.555 -1.976 -0.988
O -2.229 2.688 1.705
H -2.660 1.299 0.241
H -3.637 3.963 2.389
H -0.886 -0.561 -0.391
H -0.216 0.881 -1.158
H -1.583 2.626 -0.256
C 0.666 -2.951 -1.460
H 1.025 -3.729 -2.135
H 0.591 -3.382 -0.461
O -0.470 0.480 3.295
H 2.171 -1.217 -3.895
F 1.324 -0.893 1.114

COC[C@H](CC[C@H]1CS[C@H]2CCC[C@@]12/C=N\O)c1ncn(CN)n1, C16H27N5O2S:

Rotational constants (GHz): 0.285, 0.152, 0.115

51
COC[C@H](CC[C@H]1CS[C@H]2CCC[C@@]12/C=N\O)c1ncn(CN)n1 C16H27N5O2S
H 4.258 1.092 -2.810
H 1.314 -1.337 4.494
H -0.239 -1.781 5.180
N 3.292 1.956 -1.178
H -4.611 -2.031 -3.651
O -3.191 -0.607 -3.508
H -2.695 -0.028 1.868
H -1.420 -0.864 -4.538
C -3.528 -1.963 -3.695
H -1.166 -1.438 0.456
H -0.270 1.455 0.796
C 0.250 -1.093 4.493
C -0.299 -1.191 3.072
N 2.430 0.925 1.699
H 0.069 -2.060 2.526
C -1.808 -0.362 -3.644
H 0.322 -0.743 -0.163
H 3.436 -1.264 -3.408
H 0.511 2.017 3.491
C -2.099 0.873 1.722
C 3.284 1.491 -2.534
C 0.050 0.383 4.886
H -0.826 0.508 5.519
C -0.137 1.151 3.561
H 2.063 -0.947 2.137
H -1.388 -1.247 3.098
N 1.329 -1.505 -3.092
O 1.855 2.204 1.606
H -2.635 1.533 1.043
H -1.699 0.714 -3.780
N 1.012 0.645 -2.482
C 0.458 -0.543 -2.678
H -3.103 -2.606 -2.920
C -0.994 -0.788 -2.418
C 2.479 -0.854 -3.135
H 0.908 0.768 5.437
H -1.248 1.025 -1.321
H 3.039 2.318 -3.196
N 2.310 0.428 -2.780
S -1.858 1.731 3.303
H 2.359 2.263 -0.935
H 3.517 1.204 -0.537
C -1.445 -0.039 -1.165
C 1.599 0.032 2.082
C -0.707 0.538 1.198
C 0.131 0.135 2.423
H -2.524 -0.153 -1.054
C -0.715 -0.510 0.092
H 2.615 2.750 1.383
H -3.184 -2.319 -4.671
H -1.102 -1.865 -2.272

COC[C@H](CC[C@H]1CS[C@@H]2CCC[C@]12/C=N/O)c1ncn(CN)n1, C16H27N5O2S:

Rotational constants (GHz): 0.247, 0.206, 0.132

51
COC[C@H](CC[C@H]1CS[C@@H]2CCC[C@]12/C=N/O)c1ncn(CN)n1 C16H27N5O2S
C -3.461 -0.382 -1.806
H -2.559 -1.115 1.362
H -1.427 -5.612 0.438
H 0.963 -1.124 -1.667
H 4.044 0.727 0.927
O 3.528 -0.918 2.069
C 4.632 -1.681 1.642
C -2.068 -1.007 -1.993
H 4.843 -2.411 2.417
H -4.580 0.027 0.035
C -1.100 -2.875 -0.639
H 2.376 1.363 2.574
N -1.605 -3.790 0.087
S -0.830 0.167 -2.644
N 0.446 2.521 0.688
C -1.598 -1.466 -0.571
H 2.928 -0.402 0.161
C 3.192 0.068 1.118
H 4.413 -2.202 0.705
C -2.834 -1.269 0.318
C 0.332 -1.063 1.084
C -0.446 -0.523 -0.122
C 1.745 3.295 -0.906
H -0.856 4.874 0.053
H -0.282 -3.117 -1.318
C 2.020 0.868 1.665
C 1.640 1.942 0.692
H -0.337 -1.721 1.645
H 1.153 -1.704 0.751
N 2.483 2.398 -0.278
H -3.468 -2.155 0.273
H -0.301 4.749 -1.623
O -0.961 -5.016 -0.152
H -3.610 0.491 -2.441
H -2.144 2.972 -0.226
H 0.015 0.623 2.385
H -2.111 -1.853 -2.677
H -1.587 2.679 -1.728
H -0.912 0.423 0.163
H 2.042 3.887 -1.756
C -0.628 4.181 -0.754
C 0.843 -0.023 2.086
H -4.219 -1.121 -2.072
H 1.167 -0.564 2.975
C -3.553 -0.080 -0.312
C 0.383 -0.248 -1.369
N -1.796 3.417 -1.064
H -3.028 0.848 -0.081
H 5.513 -1.049 1.491
H 1.067 0.590 -1.261
N 0.533 3.385 -0.346